Bond lengths and angles, calculated (isolated molecules, atoms numbered as in the SMILES, hydrogens last)

**CCc1nc(C#N)c[nH]1**

| bond | length (Å) |
| --- | --- |
| C1-C2 | 1.528 |
| C2-C3 | 1.489 |
| C3:N4 | 1.311 |
| N4:C5 | 1.379 |
| C5-C6 | 1.424 |
| C6#N7 | 1.158 |
| C5:C8 | 1.369 |
| C8:N9 | 1.368 |
| N9:C3 | 1.367 |

| angle | value (degrees) |
| --- | --- |
| C1-C2-C3 | 112.0 |
| C2-C3-N4 | 125.7 |
| C2-C3-N9 | 123.1 |
| N4-C3-N9 | 111.1 |
| C3-N4-C5 | 105.2 |
| N4-C5-C6 | 122.5 |
| N4-C5-C8 | 110.9 |
| C6-C5-C8 | 126.6 |
| C5-C6-N7 | 178.7 |
| C5-C8-N9 | 104.6 |
| C8-N9-C3 | 108.1 |

**C[C@@]1(C(=O)Cc2cnn[nH]2)CC[C@@H](C#C[C@H]2CCCC[C@H]2C=O)S1**

| bond | length (Å) |
| --- | --- |
| C1-C2 | 1.525 |
| C2-C3 | 1.522 |
| C3=O4 | 1.214 |
| C3-C5 | 1.521 |
| C5-C6 | 1.489 |
| C6:C7 | 1.373 |
| C7:N8 | 1.361 |
| N8:N9 | 1.302 |
| N9:N10 | 1.340 |
| C2-C11 | 1.529 |
| C11-C12 | 1.520 |
| C12-C13 | 1.532 |
| C13-C14 | 1.459 |
| C14#C15 | 1.208 |
| C15-C16 | 1.465 |
| C16-C17 | 1.536 |
| C17-C18 | 1.524 |
| C18-C19 | 1.526 |
| C19-C20 | 1.526 |
| C20-C21 | 1.530 |
| C21-C22 | 1.506 |
| C22=O23 | 1.207 |
| C13-S24 | 1.834 |
| S24-C2 | 1.850 |
| N10:C6 | 1.350 |
| C21-C16 | 1.534 |

| angle | value (degrees) |
| --- | --- |
| C1-C2-C3 | 111.6 |
| C1-C2-C11 | 112.3 |
| C1-C2-S24 | 111.3 |
| C3-C2-C11 | 111.5 |
| C3-C2-S24 | 103.8 |
| C11-C2-S24 | 105.9 |
| C2-C3-O4 | 122.1 |
| C2-C3-C5 | 117.0 |
| O4-C3-C5 | 120.9 |
| C3-C5-C6 | 114.4 |
| C5-C6-C7 | 131.8 |
| C5-C6-N10 | 124.9 |
| C7-C6-N10 | 103.3 |
| C6-C7-N8 | 109.0 |

**O[C@@H]1Cc2c(coc2/C(=N\c2nnco2)OC(F)(F)F)C[C@H](F)N1**

| bond | length (Å) |
| --- | --- |
| O1-C2 | 1.407 |
| C2-C3 | 1.524 |
| C3-C4 | 1.493 |
| C4:C5 | 1.438 |
| C5:C6 | 1.359 |
| C6:O7 | 1.349 |
| O7:C8 | 1.360 |
| C8-C9 | 1.456 |
| C9=N10 | 1.269 |
| N10-C11 | 1.370 |
| C11:N12 | 1.293 |
| N12:N13 | 1.401 |
| N13:C14 | 1.285 |
| C14:O15 | 1.354 |
| C9-O16 | 1.364 |
| O16-C17 | 1.374 |
| C17-F18 | 1.320 |
| C17-F19 | 1.319 |
| C17-F20 | 1.320 |
| C5-C21 | 1.496 |
| C21-C22 | 1.519 |
| C22-F23 | 1.384 |
| C22-N24 | 1.430 |
| N24-C2 | 1.446 |
| C8:C4 | 1.367 |
| O15:C11 | 1.354 |

| angle | value (degrees) |
| --- | --- |
| O1-C2-C3 | 105.4 |
| O1-C2-N24 | 109.0 |
| C3-C2-N24 | 115.0 |
| C2-C3-C4 | 113.0 |
| C3-C4-C5 | 127.9 |
| C3-C4-C8 | 126.9 |
| C5-C4-C8 | 105.2 |
| C4-C5-C6 | 105.7 |
| C4-C5-C21 | 128.8 |
| C6-C5-C21 | 125.5 |
| C5-C6-O7 | 111.6 |
| C6-O7-C8 | 106.1 |
| O7-C8-C9 | 116.1 |
| O7-C8-C4 | 111.3 |

**CC(=O)Nc1cncc(C)c1**

| bond | length (Å) |
| --- | --- |
| C1-C2 | 1.510 |
| C2=O3 | 1.215 |
| C2-N4 | 1.370 |
| N4-C5 | 1.403 |
| C5:C6 | 1.399 |
| C6:N7 | 1.325 |
| N7:C8 | 1.337 |
| C8:C9 | 1.390 |
| C9-C10 | 1.501 |
| C9:C11 | 1.394 |
| C11:C5 | 1.390 |

| angle | value (degrees) |
| --- | --- |
| C1-C2-O3 | 122.1 |
| C1-C2-N4 | 114.2 |
| O3-C2-N4 | 123.6 |
| C2-N4-C5 | 128.2 |
| N4-C5-C6 | 117.1 |
| N4-C5-C11 | 124.5 |
| C6-C5-C11 | 118.4 |
| C5-C6-N7 | 123.7 |
| C6-N7-C8 | 117.3 |
| N7-C8-C9 | 123.8 |
| C8-C9-C10 | 121.1 |
| C8-C9-C11 | 118.3 |
| C10-C9-C11 | 120.6 |
| C9-C11-C5 | 118.4 |

**C=CC[C@@](O)(C#N)C=O**

| bond | length (Å) |
| --- | --- |
| C1=C2 | 1.332 |
| C2-C3 | 1.496 |
| C3-C4 | 1.537 |
| C4-O5 | 1.394 |
| C4-C6 | 1.482 |
| C6#N7 | 1.156 |
| C4-C8 | 1.532 |
| C8=O9 | 1.202 |

| angle | value (degrees) |
| --- | --- |
| C1-C2-C3 | 123.5 |
| C2-C3-C4 | 111.3 |
| C3-C4-O5 | 110.5 |
| C3-C4-C6 | 109.0 |
| C3-C4-C8 | 109.8 |
| O5-C4-C6 | 111.1 |
| O5-C4-C8 | 109.8 |
| C6-C4-C8 | 106.5 |
| C4-C6-N7 | 177.4 |
| C4-C8-O9 | 120.6 |